Reaction energies, computed (isolated molecules, 298.15 K, machine-learned potential, ±3 kJ/mol)

reaction	type	ΔH (kJ/mol)
CP(C)C1CC1F + chlorine, ClCl → CP(C)C1C(F)C1Cl + hydrogen chloride, Cl	chlorination of a saturated carbon	-110
CP(C)C1CC1F + hydrogen, [H][H] → CP(C)CCCF	opening of the three-membered ring with hydrogen	-151
CP(C)C1CC1F + hydrogen, [H][H] → CC(CF)P(C)C	opening of the three-membered ring with hydrogen	-151
CP(C)C1CC1F + chlorine, ClCl → CP(C)C1(Cl)CC1F + hydrogen chloride, Cl	chlorination of a saturated carbon	-114
CSCCCCCN(C)C + methane, C → CCCCCN(C)C + dimethyl sulfide, CSC	exchange of groups with methane	15
CSCCCCCN(C)C + chlorine, ClCl → CSCCCCC(Cl)N(C)C + hydrogen chloride, Cl	chlorination of a saturated carbon	-153
CSCCCCCN(C)C + methane, C → CCCCN(C)C + CCSC	exchange of groups with methane	13
CSCCCCCN(C)C + hydrogen peroxide, OO → CN(C)CCCCCS(C)=O + water, O	oxidation of the sulfur atom with hydrogen peroxide	-216